Vibrations (computed, gas phase, harmonic):

**NN[C@]1(B(O)O)NC[C@@H](S)[C@@H]1C(F)(F)F, C5H11BF3N3O2S**

Frequencies (harmonic, cm-1): 31, 65, 85, 97, 128, 150, 168, 183, 218, 219, 252, 292, 301, 318, 342, 356, 393, 444, 484, 513, 536, 554, 568, 626, 638, 674, 691, 713, 729, 802, 840, 883, 898, 936, 954, 960, 1011, 1026, 1041, 1047, 1080, 1106, 1118, 1138, 1144, 1182, 1216, 1234, 1264, 1288, 1303, 1314, 1328, 1357, 1385, 1414, 1449, 1467, 1504, 1520, 1646, 2682, 3037, 3084, 3102, 3134, 3455, 3469, 3533, 3588, 3809, 3851
Zero-point energy: 510.6 kJ/mol
Entropy at 298.15 K (vibrations below 60 cm^-1 counted as 60): 510.5 J/(mol K)
Rotational constants (GHz): 0.587, 0.543, 0.396

**NN[C@]1(B(O)O)NCS[C@H]1N(C(=O)CC(=O)O)C(F)(F)F, C7H12BF3N4O5S**

Frequencies (harmonic, cm-1): 26, 37, 41, 58, 59, 70, 90, 101, 110, 120, 132, 147, 174, 192, 216, 225, 242, 272, 302, 319, 331, 383, 420, 434, 452, 453, 505, 518, 525, 558, 560, 575, 588, 602, 622, 627, 661, 667, 691, 715, 771, 780, 799, 812, 863, 888, 931, 960, 965, 969, 998, 1025, 1034, 1041, 1061, 1098, 1133, 1146, 1164, 1176, 1187, 1192, 1215, 1260, 1264, 1288, 1313, 1318, 1329, 1379, 1391, 1407, 1440, 1458, 1466, 1471, 1510, 1521, 1648, 1758, 1833, 3065, 3100, 3127, 3143, 3165, 3415, 3460, 3583, 3594, 3769, 3826, 3851
Zero-point energy: 623.2 kJ/mol
Entropy at 298.15 K (vibrations below 60 cm^-1 counted as 60): 637.3 J/(mol K)
Rotational constants (GHz): 0.433, 0.221, 0.195

**NN[C@]1(Br)[C@H](S(N)(=O)=O)SC[C@]1(OC(F)(F)F)C(F)(F)F, C6H8BrF6N3O3S2**

Frequencies (harmonic, cm-1): 35, 49, 58, 67, 95, 112, 126, 139, 150, 154, 171, 194, 196, 202, 240, 242, 258, 273, 288, 303, 328, 337, 348, 361, 386, 414, 457, 467, 494, 514, 522, 538, 566, 592, 611, 620, 646, 666, 693, 713, 728, 738, 798, 801, 859, 874, 896, 917, 964, 992, 1066, 1082, 1132, 1159, 1173, 1185, 1197, 1220, 1231, 1234, 1255, 1270, 1279, 1291, 1302, 1328, 1340, 1373, 1426, 1489, 1536, 1584, 1693, 3106, 3116, 3171, 3431, 3541, 3559, 3577, 3660
Zero-point energy: 473.7 kJ/mol
Entropy at 298.15 K (vibrations below 60 cm^-1 counted as 60): 623.9 J/(mol K)
Rotational constants (GHz): 0.341, 0.205, 0.169